# Effects of one substituent, calculated (isolated molecules, 298.15 K, ±2 kJ/mol)

## Bond dissociation enthalpy

substituent,molecule,product,bond dissociation enthalpy (kJ/mol)
formyl,COC(=O)C(N)C=O,CO[C]=O + N[CH]C=O,281
vinyl,C=CC(N)C(=O)OC,C=C[CH]N + CO[C]=O,297
methoxycarbonyl,COC(=O)C(N)C(=O)OC,CO[C]=O + COC(=O)[CH]N,299
carboxy,COC(=O)C(N)C(=O)O,CO[C]=O + N[CH]C(=O)O,299
ethynyl,C#CC(N)C(=O)OC,C#C[CH]N + CO[C]=O,304
cyano,COC(=O)C(N)C#N,CO[C]=O + N#C[CH]N,306
phenyl,COC(=O)C(N)c1ccccc1,CO[C]=O + N[CH]c1ccccc1,309
nitro,COC(=O)C(N)[N+](=O)[O-],CO[C]=O + N[CH][N+](=O)[O-],310
carbamoyl,COC(=O)C(N)C(N)=O,CO[C]=O + N[CH]C(N)=O,315
methylsulfonyl,COC(=O)C(N)S(C)(=O)=O,CO[C]=O + CS(=O)(=O)[CH]N,340
trifluoromethyl,COC(=O)C(N)C(F)(F)F,CO[C]=O + N[CH]C(F)(F)F,345
mercapto,COC(=O)C(N)S,CO[C]=O + N[CH]S,348
methylthio,COC(=O)C(N)SC,CO[C]=O + CS[CH]N,349
acetamido,COC(=O)C(N)NC(C)=O,CO[C]=O + CC(=O)N[CH]N,354
dimethylamino,COC(=O)C(N)N(C)C,CO[C]=O + CN(C)[CH]N,355
amino,COC(=O)C(N)N,CO[C]=O + N[CH]N,357
cyclopropyl,COC(=O)C(N)C1CC1,CO[C]=O + N[CH]C1CC1,358
aminomethyl,COC(=O)C(N)CN,CO[C]=O + N[CH]CN,358
methoxy,COC(=O)C(N)OC,CO[C]=O + CO[CH]N,360
tert-butyl,COC(=O)C(N)C(C)(C)C,CO[C]=O + CC(C)(C)[CH]N,362
methyl,COC(=O)C(C)N,CO[C]=O + C[CH]N,362
benzyl,COC(=O)C(N)Cc1ccccc1,CO[C]=O + N[CH]Cc1ccccc1,363
H,COC(=O)CN,CO[C]=O + [CH2]N,363
isopropyl,COC(=O)C(N)C(C)C,CO[C]=O + CC(C)[CH]N,364
ethyl,CCC(N)C(=O)OC,CC[CH]N + CO[C]=O,364
chloro,COC(=O)C(N)Cl,CO[C]=O + N[CH]Cl,364
acetoxy,COC(=O)C(N)OC(C)=O,CO[C]=O + CC(=O)O[CH]N,367
hydroxymethyl,COC(=O)C(N)CO,CO[C]=O + N[CH]CO,368
hydroxy,COC(=O)C(N)O,CO[C]=O + N[CH]O,370
bromo,COC(=O)C(N)Br,CO[C]=O + N[CH]Br,372
fluoro,COC(=O)C(N)F,CO[C]=O + N[CH]F,377

## Deprotonation enthalpy

substituent,molecule,product,deprotonation enthalpy (kJ/mol)
bromo,O=C(O)N(F)Br,O=C([O-])N(F)Br,1337
phenoxy,O=C(O)N(F)Oc1ccccc1,O=C([O-])N(F)Oc1ccccc1,1348
acetyl,CC(=O)N(F)C(=O)O,CC(=O)N(F)C(=O)[O-],1356
2-furyl,O=C(O)N(F)c1ccco1,O=C([O-])N(F)c1ccco1,1368
H,O=C(O)NF,O=C([O-])NF,1383
isopropyl,CC(C)N(F)C(=O)O,CC(C)N(F)C(=O)[O-],1394

## Proton affinity

substituent,molecule,product,proton affinity (kJ/mol)
nitro,CS(=O)(=O)CNc1cccc([N+](=O)[O-])c1,CS(=O)(=O)C[NH2+]c1cccc([N+](=O)[O-])c1,842
cyano,CS(=O)(=O)CNc1cccc(C#N)c1,CS(=O)(=O)C[NH2+]c1cccc(C#N)c1,844
trifluoromethyl,CS(=O)(=O)CNc1cccc(C(F)(F)F)c1,CS(=O)(=O)C[NH2+]c1cccc(C(F)(F)F)c1,854
methylsulfonyl,CS(=O)(=O)CNc1cccc(S(C)(=O)=O)c1,CS(=O)(=O)C[NH2+]c1cccc(S(C)(=O)=O)c1,858
formyl,CS(=O)(=O)CNc1cccc(C=O)c1,CS(=O)(=O)C[NH2+]c1cccc(C=O)c1,862
fluoro,CS(=O)(=O)CNc1cccc(F)c1,CS(=O)(=O)C[NH2+]c1cccc(F)c1,863
chloro,CS(=O)(=O)CNc1cccc(Cl)c1,CS(=O)(=O)C[NH2+]c1cccc(Cl)c1,864
bromo,CS(=O)(=O)CNc1cccc(Br)c1,CS(=O)(=O)C[NH2+]c1cccc(Br)c1,865
carboxy,CS(=O)(=O)CNc1cccc(C(=O)O)c1,CS(=O)(=O)C[NH2+]c1cccc(C(=O)O)c1,867
acetyl,CC(=O)c1cccc(NCS(C)(=O)=O)c1,CC(=O)c1cccc([NH2+]CS(C)(=O)=O)c1,872
carbamoyl,CS(=O)(=O)CNc1cccc(C(N)=O)c1,CS(=O)(=O)C[NH2+]c1cccc(C(N)=O)c1,873
ethynyl,C#Cc1cccc(NCS(C)(=O)=O)c1,C#Cc1cccc([NH2+]CS(C)(=O)=O)c1,873
mercapto,CS(=O)(=O)CNc1cccc(S)c1,CS(=O)(=O)C[NH2+]c1cccc(S)c1,876
methoxycarbonyl,COC(=O)c1cccc(NCS(C)(=O)=O)c1,COC(=O)c1cccc([NH2+]CS(C)(=O)=O)c1,877
H,CS(=O)(=O)CNc1ccccc1,CS(=O)(=O)C[NH2+]c1ccccc1,880
hydroxy,CS(=O)(=O)CNc1cccc(O)c1,CS(=O)(=O)C[NH2+]c1cccc(O)c1,882
vinyl,C=Cc1cccc(NCS(C)(=O)=O)c1,C=Cc1cccc([NH2+]CS(C)(=O)=O)c1,883
methylthio,CSc1cccc(NCS(C)(=O)=O)c1,CSc1cccc([NH2+]CS(C)(=O)=O)c1,885
methyl,Cc1cccc(NCS(C)(=O)=O)c1,Cc1cccc([NH2+]CS(C)(=O)=O)c1,886
phenyl,CS(=O)(=O)CNc1cccc(-c2ccccc2)c1,CS(=O)(=O)C[NH2+]c1cccc(-c2ccccc2)c1,887
ethyl,CCc1cccc(NCS(C)(=O)=O)c1,CCc1cccc([NH2+]CS(C)(=O)=O)c1,888
methoxy,COc1cccc(NCS(C)(=O)=O)c1,COc1cccc([NH2+]CS(C)(=O)=O)c1,888
acetoxy,CC(=O)Oc1cccc(NCS(C)(=O)=O)c1,CC(=O)Oc1cccc([NH2+]CS(C)(=O)=O)c1,889
isopropyl,CC(C)c1cccc(NCS(C)(=O)=O)c1,CC(C)c1cccc([NH2+]CS(C)(=O)=O)c1,889
tert-butyl,CC(C)(C)c1cccc(NCS(C)(=O)=O)c1,CC(C)(C)c1cccc([NH2+]CS(C)(=O)=O)c1,891
hydroxymethyl,CS(=O)(=O)CNc1cccc(CO)c1,CS(=O)(=O)C[NH2+]c1cccc(CO)c1,892
amino,CS(=O)(=O)CNc1cccc(N)c1,CS(=O)(=O)C[NH2+]c1cccc(N)c1,893
cyclopropyl,CS(=O)(=O)CNc1cccc(C2CC2)c1,CS(=O)(=O)C[NH2+]c1cccc(C2CC2)c1,895
aminomethyl,CS(=O)(=O)CNc1cccc(CN)c1,CS(=O)(=O)C[NH2+]c1cccc(CN)c1,897
acetamido,CC(=O)Nc1cccc(NCS(C)(=O)=O)c1,CC(=O)Nc1cccc([NH2+]CS(C)(=O)=O)c1,899
dimethylamino,CN(C)c1cccc(NCS(C)(=O)=O)c1,CN(C)c1cccc([NH2+]CS(C)(=O)=O)c1,904